Computed conformers (gas phase, atoms numbered as in the SMILES, hydrogens last, ±0.4 kJ/mol)

**CC[C@H]1CC[C@H](OC(=O)[C@@H]2CC[C@H]3CCCC[C@@H]3C2)C1**

| conformer | shape | ΔE (kJ/mol) |
| --- | --- | --- |
| 1 | C1-C2-C3-C4 62°; C5-C6-O7-C8 78°; C6-O7-C8-O9 0°; O7-C8-C10-C11 -144°; C8 on C10 equatorial; C14 on C13 equatorial; C17 on C18 equatorial; C12 on C13 equatorial; C19 on C18 equatorial | 0.00 |
| 2 | C1-C2-C3-C4 179°; C5-C6-O7-C8 76°; C6-O7-C8-O9 1°; O7-C8-C10-C11 -147°; C8 on C10 equatorial; C14 on C13 equatorial; C17 on C18 equatorial; C12 on C13 equatorial; C19 on C18 equatorial | 0.06 |
| 3 | C1-C2-C3-C4 178°; C5-C6-O7-C8 164°; C6-O7-C8-O9 -3°; O7-C8-C10-C11 -97°; C8 on C10 equatorial; C14 on C13 equatorial; C17 on C18 equatorial; C12 on C13 equatorial; C19 on C18 equatorial | 0.42 |
| 4 | C1-C2-C3-C4 179°; C5-C6-O7-C8 166°; C6-O7-C8-O9 -2°; O7-C8-C10-C11 53°; C8 on C10 equatorial; C14 on C13 equatorial; C17 on C18 equatorial; C12 on C13 equatorial; C19 on C18 equatorial | 2.12 |
| 5 | C1-C2-C3-C4 63°; C5-C6-O7-C8 74°; C6-O7-C8-O9 -1°; O7-C8-C10-C11 156°; C8 on C10 equatorial; C14 on C13 equatorial; C17 on C18 equatorial; C12 on C13 equatorial; C19 on C18 equatorial | 3.58 |

**CC[C@H]1CC[C@H](OC(=O)[C@@H]2CC[C@@H]3CCCC[C@@H]3C2)C1**

| conformer | shape | ΔE (kJ/mol) |
| --- | --- | --- |
| 1 | C1-C2-C3-C4 64°; C5-C6-O7-C8 165°; C6-O7-C8-O9 0°; O7-C8-C10-C11 -151°; C8 on C10 equatorial; C14 on C13 axial; C17 on C18 equatorial; C12 on C13 equatorial; C19 on C18 axial | 0.00 |
| 2 | C1-C2-C3-C4 65°; C5-C6-O7-C8 169°; C6-O7-C8-O9 -5°; O7-C8-C10-C11 50°; C8 on C10 equatorial; C14 on C13 axial; C17 on C18 equatorial; C12 on C13 equatorial; C19 on C18 axial | 0.54 |
| 3 | C1-C2-C3-C4 -54°; C5-C6-O7-C8 83°; C6-O7-C8-O9 0°; O7-C8-C10-C11 -79°; C8 on C10 equatorial; C14 on C13 axial; C17 on C18 equatorial; C12 on C13 equatorial; C19 on C18 axial | 4.78 |
| 4 | C1-C2-C3-C4 -60°; C5-C6-O7-C8 168°; C6-O7-C8-O9 -3°; O7-C8-C10-C11 -4°; C8 on C10 equatorial; C14 on C13 axial; C17 on C18 equatorial; C12 on C13 equatorial; C19 on C18 axial | 8.71 |
| 5 | C1-C2-C3-C4 179°; C5-C6-O7-C8 166°; C6-O7-C8-O9 0°; O7-C8-C10-C11 -169° | 26.33 |

**CC[C@H]1CC[C@@H](OC(=O)[C@H]2CC[C@H]3CCCC[C@H]3C2)C1**

| conformer | shape | ΔE (kJ/mol) |
| --- | --- | --- |
| 1 | C1-C2-C3-C4 -54°; C5-C6-O7-C8 -78°; C6-O7-C8-O9 0°; O7-C8-C10-C11 -174°; C8 on C10 axial; C14 on C13 equatorial; C17 on C18 axial; C12 on C13 axial; C19 on C18 equatorial | 0.00 |
| 2 | C1-C2-C3-C4 179°; C5-C6-O7-C8 -72°; C6-O7-C8-O9 -2°; O7-C8-C10-C11 164° | 18.19 |
| 3 | C1-C2-C3-C4 70°; C5-C6-O7-C8 -166°; C6-O7-C8-O9 1°; O7-C8-C10-C11 125° | 20.73 |
| 4 | C1-C2-C3-C4 64°; C5-C6-O7-C8 -164°; C6-O7-C8-O9 1°; O7-C8-C10-C11 -29° | 21.72 |
| 5 | C1-C2-C3-C4 177°; C5-C6-O7-C8 -168°; C6-O7-C8-O9 -1°; O7-C8-C10-C11 171° | 23.87 |

**CC(C)(C)c1cnc(C(=O)O)cn1**

| conformer | shape | ΔE (kJ/mol) |
| --- | --- | --- |
| 1 | C1-C2-C5-C6 1°; N7-C8-C9-O10 179°; C8-C9-O11-H24 0°; hydrogen bond O11-H···N7 2.01 Å | 0.00 |
| 2 | C1-C2-C5-C6 0°; N7-C8-C9-O10 180°; C8-C9-O11-H24 -180° | 11.26 |
| 3 | C1-C2-C5-C6 180°; N7-C8-C9-O10 -180°; C8-C9-O11-H24 180° | 14.41 |
| 4 | C1-C2-C5-C6 60°; N7-C8-C9-O10 0°; C8-C9-O11-H24 -180° | 18.38 |

**O=C(Nc1ccccc1)N1CC[C@H]2Nc3[nH]cnc3[C@H]2C1**

| conformer | shape | ΔE (kJ/mol) |
| --- | --- | --- |
| 1 | O1-C2-N3-C4 -4°; C2-N3-C4-C5 21°; O1-C2-N10-C11 -9° | 0.00 |
| 2 | O1-C2-N3-C4 -1°; C2-N3-C4-C5 166°; O1-C2-N10-C11 147° | 4.84 |
| 3 | O1-C2-N3-C4 1°; C2-N3-C4-C5 163°; O1-C2-N10-C11 4° | 5.01 |
| 4 | O1-C2-N3-C4 -136°; C2-N3-C4-C5 -178°; O1-C2-N10-C11 0° | 5.40 |
| 5 | O1-C2-N3-C4 -1°; C2-N3-C4-C5 168°; O1-C2-N10-C11 -7° | 8.51 |

**OCC[C@H](O)[C@H](O)[SiH3]**

| conformer | shape | ΔE (kJ/mol) |
| --- | --- | --- |
| 1 | H9-O1-C2-C3 -176°; O1-C2-C3-C4 59°; C2-C3-C4-O5 -76°; C3-C4-O5-H15 50°; C3-C4-C6-O7 -175°; hydrogen bond O5-H···O1 1.99 Å; hydrogen bond O7-H···O5 2.28 Å | 0.00 |
| 2 | H9-O1-C2-C3 90°; O1-C2-C3-C4 -48°; C2-C3-C4-O5 72°; C3-C4-O5-H15 -32°; C3-C4-C6-O7 75°; hydrogen bond O1-H···O7 2.08 Å; hydrogen bond O5-H···O1 2.02 Å | 3.18 |
| 3 | H9-O1-C2-C3 -50°; O1-C2-C3-C4 76°; C2-C3-C4-O5 -57°; C3-C4-O5-H15 166°; C3-C4-C6-O7 63°; hydrogen bond O1-H···O5 2.00 Å | 4.65 |
| 4 | H9-O1-C2-C3 171°; O1-C2-C3-C4 -66°; C2-C3-C4-O5 -65°; C3-C4-O5-H15 -174°; C3-C4-C6-O7 -176° | 7.19 |